# Reaction energies, computed (gas phase, 298.15 K, ±0.03 eV)

reaction: type; ΔH (eV)
- acetoxycyclopropane (CC(=O)OC1CC1) + hydrogen ([H][H]) ⇌ CCCOC(C)=O: opening of the three-membered ring with hydrogen; -1.682
- acetoxycyclopropane (CC(=O)OC1CC1) + water (O) ⇌ acetic acid (CC(=O)O) + hydroxycyclopropane (OC1CC1): hydrolysis of the C(=O)-O bond; 0.116
- acetoxycyclopropane (CC(=O)OC1CC1) + chlorine (ClCl) ⇌ O=C(CCl)OC1CC1 + hydrogen chloride (Cl): chlorination of a saturated carbon; -0.993
- acetoxycyclopropane (CC(=O)OC1CC1) + methane (C) ⇌ ethane (CC) + O=COC1CC1: exchange of groups with methane; 0.428
- CC(CCCO)OC(=O)Cc1cccs1 + chlorine (ClCl) ⇌ CC(CCCO)OC(=O)Cc1ccc(Cl)s1 + hydrogen chloride (Cl): chlorination of the aromatic ring; -1.097
- CC(CCCO)OC(=O)Cc1cccs1 + nitric acid (O[N+](=O)[O-]) ⇌ CC(CCCO)OC(=O)Cc1sccc1[N+](=O)[O-] + water (O): nitration of the aromatic ring with nitric acid; -1.358
- CC(CCCO)OC(=O)Cc1cccs1 + water (O) ⇌ CC(O)CCCO + 2-carboxymethylthiophene (O=C(O)Cc1cccs1): hydrolysis of the C(=O)-O bond; 0.210
- CC(CCCO)OC(=O)Cc1cccs1 ⇌ CC(CCC=O)OC(=O)Cc1cccs1 + hydrogen ([H][H]): loss of hydrogen from the alcohol; 0.749
- O=C(O)c1cccnn1 + chlorine (ClCl) ⇌ O=C(O)c1nnccc1Cl + hydrogen chloride (Cl): chlorination of the aromatic ring; -1.007
- O=C(O)c1cccnn1 + chlorine (ClCl) ⇌ O=C(O)c1cc(Cl)cnn1 + hydrogen chloride (Cl): chlorination of the aromatic ring; -1.188
- O=C(O)c1cccnn1 + methane (C) ⇌ Cc1cccnn1 + formic acid (O=CO): exchange of groups with methane; 0.339
- O=C(O)c1cccnn1 + nitric acid (O[N+](=O)[O-]) ⇌ O=C(O)c1cc([N+](=O)[O-])cnn1 + water (O): nitration of the aromatic ring with nitric acid; -1.009